Reaction energies, computed (gas phase, 298.15 K, machine-learned potential, ±0.6 kcal/mol)

reaction                                                        type                                                          ΔH (kcal/mol)
CCC(N)C(=O)NCC(C)O → C=CCNC(=O)C(N)CC + O (water)               reverse of the addition of water to the C=C bond              15.4
CCC(N)C(=O)NCCCCl → C=CCNC(=O)C(N)CC + Cl (hydrogen chloride)   reverse of the addition of hydrogen chloride to the C=C bond  16.5
CCSC + COC (dimethyl ether) → COCCSC + C (methane)              reverse of the exchange of groups with methane                -5.5
COCC(Cl)SC + Cl (hydrogen chloride) → COCCSC + ClCl (chlorine)  reverse of the chlorination of a saturated carbon             28.4